**Isomers, computed (gas phase, 298.15 K)**

C11H14O2 (±0.2 kcal/mol)

isomer: enthalpy above the lowest of these (kcal/mol)
- CC#C[C@@H]1CCC=C[C@H]1CC(=O)O: 0.0
- CC#C[C@@H]1CCC=C[C@@H]1CC(=O)O: 0.1

C15H19NOS (±0.8 kcal/mol)

- O=C(CC1CCCC1)c1cnc2c(c1)CCCS2: 0.0
- CC(C)(C)c1ncsc1COCc1ccccc1: 14.9
- C(/C=C/[C@@H]1CC[C@@H]2CSCC[C@H]21)=C\c1ncco1: 26.4
- C(#CN1COC[C@@H]2CCCCC[C@H]21)c1ccsc1: 61.6

C10H13N3O3 (±0.7 kcal/mol)

- NC(=O)[C@@H](N)C(=O)NCOc1ccccc1: 0.0
- COC(=O)c1cc(NC(C)=O)cc(CN)n1: 7.0
- COC(=O)CN(/C=N/O)c1cccc(N)c1: 56.0
- O=C(NCCc1ccccc1)NC[N+](=O)[O-]: 62.1

C4H7NS (±0.3 kcal/mol)

- CS[C@@H](C)C#N: 0.0
- N/C=C\C=C/S: 14.2
- C1C[C@@H]2N[C@@H]2S1: 17.3
- C=CC/N=C\S: 21.4
- NC1=C[C@@H](S)C1: 22.5
- CSC#CCN: 38.5
- C#CCSCN: 38.9
- N[C@@H]1[C@@H]2[C@@H](S)[C@H]12: 48.2

C9H16F3NO (±0.2 kcal/mol)

- CO[C@@H]1CC[C@H](C(F)(F)F)[C@@H](CN)C1: 0.0
- CO[C@@H]1CC[C@@H](C(F)(F)F)[C@H](CN)C1: 0.4
- CO[C@@H]1CC[C@@H](C(F)(F)F)[C@@H](CN)C1: 2.1
- CO[C@@H]1CC[C@H](C(F)(F)F)[C@H](CN)C1: 3.1

C6H12N2Si (±0.19 kcal/mol)

- C[Si](C)(C)[C@@H]1N[C@H]1C#N: 0.0
- C[Si](C)(C)[C@@H]1N[C@@H]1C#N: 0.1

C6H8O3 (±0.19 kcal/mol)

- CC(=O)OC/C=C/C=O: 0.0
- CC(=O)OC/C=C\C=O: 2.5

C8H12O2Si (±0.5 kcal/mol)

- OCO[SiH2]Cc1ccccc1: 0.0
- OC[SiH2]OCc1ccccc1: 12.8
- CO[SiH2]COc1ccccc1: 19.6
- CC(=O)C[SiH2]Cc1ccco1: 32.4
- C=CCCO[SiH2]c1ccco1: 34.1
- COc1ccc([SiH2]CO)cc1: 42.0
- CC(=O)O/C=C/C=C/C=C/[SiH3]: 54.2
- C=C[C@@H]([SiH3])OC(=O)CC#CC: 80.6